Conformers (calculated, gas phase, atoms numbered as in the SMILES, hydrogens last, machine-learned potential, ±0.4 kJ/mol)

N#Cc1ccc(/C=C\C=C/C2CC2)cc1:

{"conformer": "1", "shape": "C5-C6-C7-C8 143°; C7-C8-C9-C10 174°; C9-C10-C11-C12 -148°", "relative_energy_kj_per_mol": 0.0}
{"conformer": "2", "shape": "C5-C6-C7-C8 143°; C7-C8-C9-C10 -49°; C9-C10-C11-C12 -158°", "relative_energy_kj_per_mol": 6.8}
{"conformer": "3", "shape": "C5-C6-C7-C8 144°; C7-C8-C9-C10 171°; C9-C10-C11-C12 140°", "relative_energy_kj_per_mol": 8.3}

N#Cc1ccc(/C=C\C=C\C2CC2)cc1:

{"conformer": "1", "shape": "C5-C6-C7-C8 40°; C7-C8-C9-C10 -177°; C9-C10-C11-C12 144°", "relative_energy_kj_per_mol": 0.0}
{"conformer": "2", "shape": "C5-C6-C7-C8 143°; C7-C8-C9-C10 175°; C9-C10-C11-C12 85°", "relative_energy_kj_per_mol": 5.4}
{"conformer": "3", "shape": "C5-C6-C7-C8 142°; C7-C8-C9-C10 176°; C9-C10-C11-C12 36°", "relative_energy_kj_per_mol": 6.4}
{"conformer": "4", "shape": "C5-C6-C7-C8 46°; C7-C8-C9-C10 38°; C9-C10-C11-C12 -149°", "relative_energy_kj_per_mol": 14.7}